Bond dissociation enthalpies, calculated (gas phase, 298.15 K, some bonds left out, machine-learned potential, ±0.4 kcal/mol)

BCc1ccco1:

{"bond": "C-B", "radicals_formed": "[BH2] + [CH2]c1ccco1", "bond_dissociation_enthalpy_kcal_per_mol": 88.9}
{"bond": "C-C", "radicals_formed": "B[CH2] + [c]1ccco1", "bond_dissociation_enthalpy_kcal_per_mol": 104.1}
{"bond": "B-H", "radicals_formed": "[BH]Cc1ccco1 + hydrogen atom, [H]", "bond_dissociation_enthalpy_kcal_per_mol": 105.6}
{"bond": "C-H", "radicals_formed": "B[CH]c1ccco1 + hydrogen atom, [H]", "bond_dissociation_enthalpy_kcal_per_mol": 76.0}
{"bond": "C-H", "radicals_formed": "BCc1c[c]co1 + hydrogen atom, [H]", "bond_dissociation_enthalpy_kcal_per_mol": 120.2}
{"bond": "C-H", "radicals_formed": "BCc1cc[c]o1 + hydrogen atom, [H]", "bond_dissociation_enthalpy_kcal_per_mol": 119.8}

BCc1cccs1:

{"bond": "C-B", "radicals_formed": "[BH2] + [CH2]c1cccs1", "bond_dissociation_enthalpy_kcal_per_mol": 89.6}
{"bond": "C-C", "radicals_formed": "B[CH2] + [c]1cccs1", "bond_dissociation_enthalpy_kcal_per_mol": 100.2}
{"bond": "B-H", "radicals_formed": "[BH]Cc1cccs1 + hydrogen atom, [H]", "bond_dissociation_enthalpy_kcal_per_mol": 105.0}
{"bond": "C-H", "radicals_formed": "B[CH]c1cccs1 + hydrogen atom, [H]", "bond_dissociation_enthalpy_kcal_per_mol": 76.3}
{"bond": "C-H", "radicals_formed": "BCc1[c]ccs1 + hydrogen atom, [H]", "bond_dissociation_enthalpy_kcal_per_mol": 115.5}
{"bond": "C-H", "radicals_formed": "BCc1c[c]cs1 + hydrogen atom, [H]", "bond_dissociation_enthalpy_kcal_per_mol": 115.6}
{"bond": "C-H", "radicals_formed": "BCc1cc[c]s1 + hydrogen atom, [H]", "bond_dissociation_enthalpy_kcal_per_mol": 117.6}

BCc1ccncc1:

{"bond": "C-B", "radicals_formed": "[BH2] + [CH2]c1ccncc1", "bond_dissociation_enthalpy_kcal_per_mol": 92.2}
{"bond": "C-C", "radicals_formed": "B[CH2] + [c]1ccncc1", "bond_dissociation_enthalpy_kcal_per_mol": 94.1}
{"bond": "B-H", "radicals_formed": "[BH]Cc1ccncc1 + hydrogen atom, [H]", "bond_dissociation_enthalpy_kcal_per_mol": 104.9}
{"bond": "C-H", "radicals_formed": "B[CH]c1ccncc1 + hydrogen atom, [H]", "bond_dissociation_enthalpy_kcal_per_mol": 82.3}
{"bond": "C-H", "radicals_formed": "BCc1[c]cncc1 + hydrogen atom, [H]", "bond_dissociation_enthalpy_kcal_per_mol": 112.9}
{"bond": "C-H", "radicals_formed": "BCc1c[c]ncc1 + hydrogen atom, [H]", "bond_dissociation_enthalpy_kcal_per_mol": 107.4}

BrCBCc1ccccc1:

{"bond": "C-Br", "radicals_formed": "bromine atom, [Br] + [CH2]BCc1ccccc1", "bond_dissociation_enthalpy_kcal_per_mol": 65.5}
{"bond": "C-B", "radicals_formed": "[CH2]Br + [BH]Cc1ccccc1", "bond_dissociation_enthalpy_kcal_per_mol": 106.0}
{"bond": "C-B", "radicals_formed": "[BH]CBr + benzyl radical, [CH2]c1ccccc1", "bond_dissociation_enthalpy_kcal_per_mol": 93.6}
{"bond": "C-C", "radicals_formed": "[CH2]BCBr + phenyl radical, [c]1ccccc1", "bond_dissociation_enthalpy_kcal_per_mol": 97.2}
{"bond": "C-H", "radicals_formed": "Br[CH]BCc1ccccc1 + hydrogen atom, [H]", "bond_dissociation_enthalpy_kcal_per_mol": 90.7}
{"bond": "B-H", "radicals_formed": "BrC[B]Cc1ccccc1 + hydrogen atom, [H]", "bond_dissociation_enthalpy_kcal_per_mol": 104.1}
{"bond": "C-H", "radicals_formed": "BrCB[CH]c1ccccc1 + hydrogen atom, [H]", "bond_dissociation_enthalpy_kcal_per_mol": 86.5}
{"bond": "C-H", "radicals_formed": "BrCBCc1[c]cccc1 + hydrogen atom, [H]", "bond_dissociation_enthalpy_kcal_per_mol": 112.2}
{"bond": "C-H", "radicals_formed": "BrCBCc1c[c]ccc1 + hydrogen atom, [H]", "bond_dissociation_enthalpy_kcal_per_mol": 112.4}
{"bond": "C-H", "radicals_formed": "BrCBCc1cc[c]cc1 + hydrogen atom, [H]", "bond_dissociation_enthalpy_kcal_per_mol": 113.0}

C#CBC:

{"bond": "C-B", "radicals_formed": "[C]#C + [BH]C", "bond_dissociation_enthalpy_kcal_per_mol": 145.5}
{"bond": "C-B", "radicals_formed": "[BH]C#C + methyl radical, [CH3]", "bond_dissociation_enthalpy_kcal_per_mol": 101.0}
{"bond": "C-H", "radicals_formed": "[C]#CBC + hydrogen atom, [H]", "bond_dissociation_enthalpy_kcal_per_mol": 130.9}
{"bond": "B-H", "radicals_formed": "C#C[B]C + hydrogen atom, [H]", "bond_dissociation_enthalpy_kcal_per_mol": 100.7}
{"bond": "C-H", "radicals_formed": "C#CB[CH2] + hydrogen atom, [H]", "bond_dissociation_enthalpy_kcal_per_mol": 94.6}

C#CBCC#N:

{"bond": "C-B", "radicals_formed": "[C]#C + [BH]CC#N", "bond_dissociation_enthalpy_kcal_per_mol": 147.3}
{"bond": "C-B", "radicals_formed": "[BH]C#C + [CH2]C#N", "bond_dissociation_enthalpy_kcal_per_mol": 93.5}
{"bond": "C-C", "radicals_formed": "C#CB[CH2] + [C]#N", "bond_dissociation_enthalpy_kcal_per_mol": 113.1}
{"bond": "C-H", "radicals_formed": "[C]#CBCC#N + hydrogen atom, [H]", "bond_dissociation_enthalpy_kcal_per_mol": 132.7}
{"bond": "B-H", "radicals_formed": "C#C[B]CC#N + hydrogen atom, [H]", "bond_dissociation_enthalpy_kcal_per_mol": 102.8}
{"bond": "C-H", "radicals_formed": "C#CB[CH]C#N + hydrogen atom, [H]", "bond_dissociation_enthalpy_kcal_per_mol": 88.3}